Computed bond lengths and angles (gas phase, atoms numbered as in the SMILES, hydrogens last)

CCc1cc2c(cc1OC)[C@H](C(F)(F)F)[C@H](C)[C@@H](NOC)[C@@H]2N

bond	length (Å)
C1-C2	1.520
C2-C3	1.507
C3:C4	1.389
C4:C5	1.393
C5:C6	1.394
C6:C7	1.394
C7:C8	1.391
C8-O9	1.362
O9-C10	1.415
C6-C11	1.510
C11-C12	1.510
C12-F13	1.339
C12-F14	1.341
C12-F15	1.342
C11-C16	1.544
C16-C17	1.526
C16-C18	1.539
C18-N19	1.458
N19-O20	1.436
O20-C21	1.414
C18-C22	1.538
C22-N23	1.456
C8:C3	1.403
C22-C5	1.512
C1-H24	1.088
C1-H25	1.090
C1-H26	1.090
C2-H27	1.092
C2-H28	1.092
C4-H29	1.081
C7-H30	1.077
C10-H31	1.091
C10-H32	1.091
C10-H33	1.085
C11-H34	1.096
C16-H35	1.089
C17-H36	1.089
C17-H37	1.087
C17-H38	1.091
C18-H39	1.097
N19-H40	1.019
C21-H41	1.091
C21-H42	1.091
C21-H43	1.088
C22-H44	1.096
N23-H45	1.013
N23-H46	1.011

angle	value (degrees)
C1-C2-C3	115.1
C2-C3-C4	123.5
C2-C3-C8	118.9
C4-C3-C8	117.7
C3-C4-C5	122.0
C4-C5-C6	119.4
C4-C5-C22	123.5
C6-C5-C22	117.1
C5-C6-C7	119.9
C5-C6-C11	114.5
C7-C6-C11	125.5
C6-C7-C8	119.8
C7-C8-O9	123.4
C7-C8-C3	121.3

CCc1cc2c(cc1OC)[C@H](C(F)(F)F)[C@@H](C)[C@H](NOC)[C@@H]2N

bond	length (Å)
C1-C2	1.528
C2-C3	1.502
C3:C4	1.384
C4:C5	1.398
C5:C6	1.389
C6:C7	1.401
C7:C8	1.387
C8-O9	1.362
O9-C10	1.414
C6-C11	1.518
C11-C12	1.520
C12-F13	1.340
C12-F14	1.338
C12-F15	1.343
C11-C16	1.553
C16-C17	1.525
C16-C18	1.528
C18-N19	1.460
N19-O20	1.438
O20-C21	1.413
C18-C22	1.530
C22-N23	1.471
C8:C3	1.405
C22-C5	1.503
C1-H24	1.088
C1-H25	1.089
C1-H26	1.090
C2-H27	1.091
C2-H28	1.090
C4-H29	1.085
C7-H30	1.079
C10-H31	1.091
C10-H32	1.085
C10-H33	1.091
C11-H34	1.093
C16-H35	1.094
C17-H36	1.092
C17-H37	1.089
C17-H38	1.086
C18-H39	1.093
N19-H40	1.020
C21-H41	1.088
C21-H42	1.090
C21-H43	1.092
C22-H44	1.090
N23-H45	1.010
N23-H46	1.012

angle	value (degrees)
C1-C2-C3	112.0
C2-C3-C4	121.8
C2-C3-C8	120.6
C4-C3-C8	117.6
C3-C4-C5	122.7
C4-C5-C6	118.9
C4-C5-C22	120.9
C6-C5-C22	120.2
C5-C6-C7	119.6
C5-C6-C11	121.4
C7-C6-C11	119.1
C6-C7-C8	120.5
C7-C8-O9	123.8
C7-C8-C3	120.7